## Computed geometry (gas phase, Å, at the energy minimum)

### C=C(C)CC(=O)NCC#N, C7H10N2O

Rotational constants (GHz): 1.812, 0.877, 0.731

20
C7H10N2O
C -2.2823 -0.8788 -0.5301
C -1.1825 -1.0417 0.2097
C -0.1742 -2.1178 -0.0611
C -0.8683 -0.1259 1.3610
C 0.3468 0.7516 1.1075
O 1.1944 0.9740 1.9484
N 0.3834 1.3129 -0.1396
C 1.5443 2.0497 -0.5690
C 2.4354 1.2310 -1.4077
N 3.1000 0.5683 -2.0824
H -2.4986 -1.5330 -1.3634
H -2.9985 -0.0992 -0.3072
H 0.8112 -1.6903 -0.2598
H -0.0680 -2.7649 0.8106
H -0.4629 -2.7271 -0.9143
H -0.6477 -0.6912 2.2651
H -1.7147 0.5307 1.5680
H -0.2559 0.9580 -0.8312
H 2.0832 2.3574 0.3251
H 1.2546 2.9362 -1.1294

### C=C(C)CC(=O)NCC1CC1, C9H15NO

Rotational constants (GHz): 1.831, 0.631, 0.586

26
C9H15NO
C -1.0328 -0.3007 -3.2015
C -0.4688 -0.9750 -2.1958
C 1.0166 -1.1194 -2.0505
C -1.2923 -1.6237 -1.1188
C -1.0894 -0.9878 0.2515
O -0.9589 -1.6554 1.2637
N -1.1028 0.3687 0.2499
C -0.8012 1.1364 1.4436
C 0.6515 1.5128 1.5466
C 1.2753 1.6200 2.9081
C 1.6310 0.4704 2.0040
H -0.4323 0.1688 -3.9686
H -2.1081 -0.2216 -3.2899
H 1.3512 -0.7178 -1.0915
H 1.2967 -2.1738 -2.0676
H 1.5476 -0.6054 -2.8485
H -2.3538 -1.5695 -1.3647
H -1.0237 -2.6728 -1.0028
H -1.1004 0.8283 -0.6450
H -1.0799 0.5138 2.2925
H -1.4314 2.0262 1.4528
H 1.0031 2.2137 0.7998
H 2.0150 2.3887 3.0687
H 0.6459 1.4078 3.7599
H 1.2275 -0.5018 2.2445
H 2.6146 0.4692 1.5595

### C=C(C)CC(=O)NCCC#N, C8H12N2O

Rotational constants (GHz): 1.396, 0.832, 0.633

23
C8H12N2O
C 0.7557 -1.7505 -2.1173
C 0.2402 -0.5439 -1.8678
C 1.0532 0.7139 -1.9370
C -1.2005 -0.3752 -1.4715
C -1.3916 -0.0001 -0.0101
O -2.2684 0.7591 0.3675
N -0.5408 -0.6041 0.8592
C -0.5849 -0.2811 2.2641
C -0.0285 1.1165 2.5579
C 1.3567 1.2294 2.1056
N 2.4443 1.2684 1.7145
H 1.7967 -1.8702 -2.3841
H 0.1434 -2.6416 -2.0762
H 1.0223 1.2543 -0.9892
H 0.6492 1.3799 -2.7010
H 2.0936 0.5025 -2.1717
H -1.6794 0.4144 -2.0490
H -1.7548 -1.2994 -1.6426
H 0.2430 -1.1109 0.4840
H -0.0196 -1.0350 2.8069
H -1.6205 -0.3092 2.5958
H -0.0754 1.3261 3.6256
H -0.6337 1.8566 2.0365

### C=C(C)CC(=O)NCCOC, C8H15NO2

Rotational constants (GHz): 1.337, 0.756, 0.583

26
C8H15NO2
C 1.7815 2.0824 -1.5440
C 1.4316 1.7125 -0.3097
C 0.1823 2.2080 0.3563
C 2.2586 0.7445 0.4893
C 1.5608 -0.5870 0.7355
O 1.6333 -1.1732 1.8027
N 0.8898 -1.0842 -0.3340
C 0.0347 -2.2420 -0.1925
C -1.3194 -1.8729 0.3700
O -1.9344 -0.9796 -0.5345
C -3.1734 -0.5184 -0.0491
H 1.1756 2.7723 -2.1153
H 2.6876 1.7127 -2.0049
H -0.4809 1.3740 0.5965
H 0.4246 2.7085 1.2949
H -0.3584 2.9035 -0.2815
H 3.2021 0.5397 -0.0182
H 2.4860 1.1485 1.4750
H 0.7146 -0.4573 -1.1010
H 0.5257 -2.9454 0.4759
H -0.0874 -2.7046 -1.1703
H -1.9344 -2.7717 0.4972
H -1.1959 -1.3984 1.3499
H -3.0520 0.0108 0.9014
H -3.8722 -1.3467 0.1005
H -3.5805 0.1635 -0.7900

### C=C(C)CC(=O)NCN, C6H12N2O

Rotational constants (GHz): 2.931, 0.896, 0.826

21
C6H12N2O
C -2.5930 -0.4009 0.0782
C -1.5091 -0.7821 -0.6027
C -1.3541 -0.5411 -2.0744
C -0.3546 -1.4669 0.0723
C 0.8964 -0.6062 0.1922
O 2.0196 -1.0796 0.1186
N 0.6835 0.7107 0.4222
C 1.8069 1.6185 0.6196
N 2.5543 1.4430 1.8394
H -2.6892 -0.5999 1.1374
H -3.4149 0.1024 -0.4122
H -2.2061 -0.0028 -2.4832
H -1.2548 -1.4900 -2.6036
H -0.4478 0.0319 -2.2780
H -0.6318 -1.7748 1.0818
H -0.0520 -2.3588 -0.4751
H -0.2633 1.0390 0.5017
H 1.4084 2.6295 0.5815
H 2.4938 1.4834 -0.2126
H 1.9522 1.5301 2.6465
H 2.9557 0.5146 1.8504

### C=C(C)CC(=O)NCc1ccc(C#N)cc1, C13H14N2O

Rotational constants (GHz): 0.915, 0.277, 0.254

30
C13H14N2O
C -0.2801 1.8031 -3.2385
C -0.5200 2.0435 -1.9469
C -1.7453 1.5422 -1.2429
C 0.4495 2.8165 -1.0953
C 1.0947 1.9551 -0.0186
O 1.1965 2.3154 1.1415
N 1.5720 0.7633 -0.4658
C 2.0966 -0.2313 0.4518
C 1.0168 -1.1400 0.9835
C 0.8667 -2.4325 0.4867
C -0.1575 -3.2540 0.9394
C -1.0450 -2.7761 1.9029
C -2.1085 -3.6168 2.3724
N -2.9678 -4.2966 2.7482
C -0.9003 -1.4827 2.4131
C 0.1266 -0.6727 1.9547
H -0.9762 1.2366 -3.8416
H 0.6085 2.1835 -3.7243
H -2.3928 0.9861 -1.9166
H -1.4744 0.8928 -0.4067
H -2.3098 2.3769 -0.8248
H -0.0517 3.6292 -0.5716
H 1.2420 3.2430 -1.7118
H 1.2933 0.4736 -1.3889
H 2.8565 -0.8143 -0.0660
H 2.5703 0.3106 1.2675
H 1.5567 -2.8034 -0.2599
H -0.2742 -4.2561 0.5537
H -1.5892 -1.1256 3.1646
H 0.2462 0.3309 2.3403